# Enthalpies of homolysis of CN(C)CC(=O)c1cccc(F)c1 (computed, gas phase, 298.15 K, machine-learned potential, ±2 kJ/mol)

bond: radicals formed; enthalpy of homolysis (kJ/mol)
C-F: CN(C)CC(=O)c1c[c]ccc1 + fluorine atom, [F]; 527.9
C-H: CN(C)CC(=O)c1cc[c]c(F)c1 + hydrogen atom, [H]; 481.9
C-H: CN(C)CC(=O)c1c[c]cc(F)c1 + hydrogen atom, [H]; 472.5
C-H: CN(C)CC(=O)c1[c]c(F)ccc1 + hydrogen atom, [H]; 471.3
C-H: CN(C)CC(=O)c1[c]ccc(F)c1 + hydrogen atom, [H]; 471.0
C-C: CN(C)C[C]=O + Fc1c[c]ccc1; 401.4
C-H: [CH2]N(C)CC(=O)c1cccc(F)c1 + hydrogen atom, [H]; 388.8
C-N: methyl radical, [CH3] + C[N]CC(=O)c1cccc(F)c1; 330.6
C-H: CN(C)[CH]C(=O)c1cccc(F)c1 + hydrogen atom, [H]; 320.8
C-C: [CH2]N(C)C + O=[C]c1cccc(F)c1; 314.6
C-N: C[N]C + [CH2]C(=O)c1cccc(F)c1; 304.7